# Bond dissociation enthalpy by substituent (calculated, isolated molecules, 298.15 K, ±2 kJ/mol)

substituent: molecule, product, bond dissociation enthalpy (kJ/mol)
4-pyridyl: COCCOCOCc1ccncc1, COCCOCO[CH]c1ccncc1 + [H], 350
ethynyl: C#CCOCOCCOC, C#C[CH]OCOCCOC + [H], 357
4-fluorophenyl: COCCOCOCc1ccc(F)cc1, COCCOCO[CH]c1ccc(F)cc1 + [H], 358
acetyl: COCCOCOCC(C)=O, COCCOCO[CH]C(C)=O + [H], 360
methylsulfinyl: COCCOCOCS(C)=O, COCCOCO[CH]S(C)=O + [H], 399
H: COCCOCOC, [CH2]OCOCCOC + [H], 407